Bond lengths and angles, computed (gas phase, atoms numbered as in the SMILES, hydrogens last):

**CC(=O)/C=C\C(=O)CC(C)=O**

{"bond": "C1-C2", "length_angstrom": 1.502}
{"bond": "C2=O3", "length_angstrom": 1.215}
{"bond": "C2-C4", "length_angstrom": 1.493}
{"bond": "C4=C5", "length_angstrom": 1.340}
{"bond": "C5-C6", "length_angstrom": 1.488}
{"bond": "C6=O7", "length_angstrom": 1.216}
{"bond": "C6-C8", "length_angstrom": 1.509}
{"bond": "C8-C9", "length_angstrom": 1.516}
{"bond": "C9-C10", "length_angstrom": 1.502}
{"bond": "C9=O11", "length_angstrom": 1.212}

{"angle": "C1-C2-O3", "value_degrees": 122.5}
{"angle": "C1-C2-C4", "value_degrees": 115.0}
{"angle": "O3-C2-C4", "value_degrees": 122.4}
{"angle": "C2-C4-C5", "value_degrees": 129.0}
{"angle": "C4-C5-C6", "value_degrees": 131.2}
{"angle": "C5-C6-O7", "value_degrees": 117.1}
{"angle": "C5-C6-C8", "value_degrees": 123.3}
{"angle": "O7-C6-C8", "value_degrees": 119.5}
{"angle": "C6-C8-C9", "value_degrees": 114.3}
{"angle": "C8-C9-C10", "value_degrees": 115.5}
{"angle": "C8-C9-O11", "value_degrees": 122.1}
{"angle": "C10-C9-O11", "value_degrees": 122.5}

**CC(=O)/C=C\C(=O)CCF**

{"bond": "C1-C2", "length_angstrom": 1.502}
{"bond": "C2=O3", "length_angstrom": 1.216}
{"bond": "C2-C4", "length_angstrom": 1.486}
{"bond": "C4=C5", "length_angstrom": 1.337}
{"bond": "C5-C6", "length_angstrom": 1.502}
{"bond": "C6=O7", "length_angstrom": 1.211}
{"bond": "C6-C8", "length_angstrom": 1.508}
{"bond": "C8-C9", "length_angstrom": 1.510}
{"bond": "C9-F10", "length_angstrom": 1.390}

{"angle": "C1-C2-O3", "value_degrees": 122.4}
{"angle": "C1-C2-C4", "value_degrees": 116.8}
{"angle": "O3-C2-C4", "value_degrees": 120.8}
{"angle": "C2-C4-C5", "value_degrees": 121.7}
{"angle": "C4-C5-C6", "value_degrees": 124.8}
{"angle": "C5-C6-O7", "value_degrees": 119.0}
{"angle": "C5-C6-C8", "value_degrees": 118.0}
{"angle": "O7-C6-C8", "value_degrees": 122.7}
{"angle": "C6-C8-C9", "value_degrees": 111.4}
{"angle": "C8-C9-F10", "value_degrees": 108.7}

**CC(=O)/C=C/C(=O)COC(F)(F)F**

{"bond": "C1-C2", "length_angstrom": 1.506}
{"bond": "C2=O3", "length_angstrom": 1.215}
{"bond": "C2-C4", "length_angstrom": 1.486}
{"bond": "C4=C5", "length_angstrom": 1.339}
{"bond": "C5-C6", "length_angstrom": 1.485}
{"bond": "C6=O7", "length_angstrom": 1.211}
{"bond": "C6-C8", "length_angstrom": 1.517}
{"bond": "C8-O9", "length_angstrom": 1.431}
{"bond": "O9-C10", "length_angstrom": 1.342}
{"bond": "C10-F11", "length_angstrom": 1.318}
{"bond": "C10-F12", "length_angstrom": 1.335}
{"bond": "C10-F13", "length_angstrom": 1.336}

{"angle": "C1-C2-O3", "value_degrees": 121.9}
{"angle": "C1-C2-C4", "value_degrees": 119.2}
{"angle": "O3-C2-C4", "value_degrees": 119.0}
{"angle": "C2-C4-C5", "value_degrees": 124.0}
{"angle": "C4-C5-C6", "value_degrees": 119.9}
{"angle": "C5-C6-O7", "value_degrees": 123.1}
{"angle": "C5-C6-C8", "value_degrees": 119.3}
{"angle": "O7-C6-C8", "value_degrees": 117.6}
{"angle": "C6-C8-O9", "value_degrees": 109.9}
{"angle": "C8-O9-C10", "value_degrees": 114.9}
{"angle": "O9-C10-F11", "value_degrees": 108.1}
{"angle": "O9-C10-F12", "value_degrees": 112.3}
{"angle": "O9-C10-F13", "value_degrees": 112.3}
{"angle": "F11-C10-F12", "value_degrees": 108.6}

**CC(=O)/C=C\C(=O)Cc1ccc(F)cc1**

{"bond": "C1-C2", "length_angstrom": 1.503}
{"bond": "C2=O3", "length_angstrom": 1.216}
{"bond": "C2-C4", "length_angstrom": 1.485}
{"bond": "C4=C5", "length_angstrom": 1.336}
{"bond": "C5-C6", "length_angstrom": 1.504}
{"bond": "C6=O7", "length_angstrom": 1.210}
{"bond": "C6-C8", "length_angstrom": 1.513}
{"bond": "C8-C9", "length_angstrom": 1.510}
{"bond": "C9:C10", "length_angstrom": 1.393}
{"bond": "C10:C11", "length_angstrom": 1.392}
{"bond": "C11:C12", "length_angstrom": 1.381}
{"bond": "C12-F13", "length_angstrom": 1.343}
{"bond": "C12:C14", "length_angstrom": 1.384}
{"bond": "C14:C15", "length_angstrom": 1.389}
{"bond": "C15:C9", "length_angstrom": 1.396}

{"angle": "C1-C2-O3", "value_degrees": 122.3}
{"angle": "C1-C2-C4", "value_degrees": 116.8}
{"angle": "O3-C2-C4", "value_degrees": 120.9}
{"angle": "C2-C4-C5", "value_degrees": 121.8}
{"angle": "C4-C5-C6", "value_degrees": 125.2}
{"angle": "C5-C6-O7", "value_degrees": 119.3}
{"angle": "C5-C6-C8", "value_degrees": 117.4}
{"angle": "O7-C6-C8", "value_degrees": 122.8}
{"angle": "C6-C8-C9", "value_degrees": 108.8}
{"angle": "C8-C9-C10", "value_degrees": 121.2}
{"angle": "C8-C9-C15", "value_degrees": 119.9}
{"angle": "C10-C9-C15", "value_degrees": 118.8}
{"angle": "C9-C10-C11", "value_degrees": 121.1}
{"angle": "C10-C11-C12", "value_degrees": 118.4}

**CC(=O)/C=C\C(C)=O**

{"bond": "C1-C2", "length_angstrom": 1.503}
{"bond": "C2=O3", "length_angstrom": 1.215}
{"bond": "C2-C4", "length_angstrom": 1.485}
{"bond": "C4=C5", "length_angstrom": 1.337}
{"bond": "C5-C6", "length_angstrom": 1.505}
{"bond": "C6-C7", "length_angstrom": 1.501}
{"bond": "C6=O8", "length_angstrom": 1.210}

{"angle": "C1-C2-O3", "value_degrees": 122.3}
{"angle": "C1-C2-C4", "value_degrees": 116.6}
{"angle": "O3-C2-C4", "value_degrees": 121.1}
{"angle": "C2-C4-C5", "value_degrees": 122.3}
{"angle": "C4-C5-C6", "value_degrees": 126.0}
{"angle": "C5-C6-C7", "value_degrees": 117.7}
{"angle": "C5-C6-O8", "value_degrees": 118.7}
{"angle": "C7-C6-O8", "value_degrees": 123.3}